**Calculated reaction enthalpies from bond strengths (isolated molecules, 298.15 K, bond dissociation enthalpies in kcal/mol, from a machine-learned potential, ±0.6 kcal/mol)**

COCNS(=O)(=O)c1cccc(C=O)c1 + [H][H] (hydrogen) -> COCNS(=O)(=O)c1ccccc1 + C=O (formaldehyde); broken C-C in COCNS(=O)(=O)c1cccc(C=O)c1 98.9, H-H in [H][H] (hydrogen) 104.1; formed C-H in COCNS(=O)(=O)c1ccccc1 113.9, C-H in C=O (formaldehyde) 88.1; ΔH 203.0 - 202.0 = 1.0 kcal/mol